Computed forces (±0.014 nN), one bond to hydrogen stretched or pressed. Atoms in the order of the SMILES, hydrogens last

molecule	bond	relaxed length (pm)	length (pm)	force on H, away from its neighbour (nN)	energy above the relaxed shape (zJ)
CS[C@@H]1CC[C@@H](S(C)(=O)=O)CC1	C5–H20	109.3	142.1	-7.033	156
CC(=O)/C=C/C=C\C=C/CF	C8–H19	108.3	99.5	6.227	25
C=C[C@H](S/C=C\S(C)(=O)=O)C(=O)OC	C6–H20	108.0	99.3	6.310	25